Bond lengths and angles of CCO[C@@]12CNC[C@H]1CC[C@@H](N(C)c1cc(C(C)=O)n(C)c1)N2, calculated (isolated molecules, atoms numbered as in the SMILES, hydrogens last)

| bond | length (Å) |
| --- | --- |
| C1-C2 | 1.511 |
| C2-O3 | 1.418 |
| O3-C4 | 1.424 |
| C4-C5 | 1.526 |
| C5-N6 | 1.475 |
| N6-C7 | 1.483 |
| C7-C8 | 1.521 |
| C8-C9 | 1.523 |
| C9-C10 | 1.543 |
| C10-C11 | 1.524 |
| C11-N12 | 1.457 |
| N12-C13 | 1.452 |
| N12-C14 | 1.407 |
| C14:C15 | 1.412 |
| C15:C16 | 1.391 |
| C16-C17 | 1.458 |
| C17-C18 | 1.510 |
| C17=O19 | 1.222 |
| C16:N20 | 1.371 |
| N20-C21 | 1.452 |
| N20:C22 | 1.364 |
| C11-N23 | 1.472 |
| C8-C4 | 1.525 |
| C22:C14 | 1.390 |
| N23-C4 | 1.444 |
| C1-H24 | 1.089 |
| C1-H25 | 1.089 |
| C1-H26 | 1.089 |
| C2-H27 | 1.092 |
| C2-H28 | 1.094 |
| C5-H29 | 1.089 |
| C5-H30 | 1.095 |
| N6-H31 | 1.008 |
| C7-H32 | 1.090 |
| C7-H33 | 1.090 |
| C8-H34 | 1.095 |
| C9-H35 | 1.091 |
| C9-H36 | 1.089 |
| C10-H37 | 1.087 |
| C10-H38 | 1.089 |
| C11-H39 | 1.096 |
| C13-H40 | 1.096 |
| C13-H41 | 1.086 |
| C13-H42 | 1.089 |
| C15-H43 | 1.076 |
| C18-H44 | 1.090 |
| C18-H45 | 1.089 |
| C18-H46 | 1.085 |
| C21-H47 | 1.086 |
| C21-H48 | 1.087 |
| C21-H49 | 1.086 |
| C22-H50 | 1.075 |
| N23-H51 | 1.011 |

| angle | value (degrees) |
| --- | --- |
| C1-C2-O3 | 107.6 |
| C2-O3-C4 | 115.6 |
| O3-C4-C5 | 111.0 |
| O3-C4-C8 | 104.7 |
| O3-C4-N23 | 110.3 |
| C5-C4-C8 | 101.5 |
| C5-C4-N23 | 115.7 |
| C8-C4-N23 | 112.8 |
| C4-C5-N6 | 103.8 |
| C5-N6-C7 | 108.8 |
| N6-C7-C8 | 104.8 |
| C7-C8-C9 | 120.4 |
| C7-C8-C4 | 101.4 |
| C9-C8-C4 | 110.9 |